Bonds broken and formed, computed (gas phase, 298.15 K, bond dissociation enthalpies in kJ/mol, machine-learned potential, ±3 kJ/mol)

N#Cc1ccc(C=CC=NC2CO2)cc1 + ClCl -> Cl + N#Cc1ccc(C=CC=NC2(Cl)CO2)cc1; broken H-C in N#Cc1ccc(C=CC=NC2CO2)cc1 350.8, Cl-Cl in ClCl 242.0; formed H-Cl in Cl 431.1, C-Cl in N#Cc1ccc(C=CC=NC2(Cl)CO2)cc1 285.2; ΔH 592.8 - 716.3 = -123.5 kJ/mol